Conformers (computed, gas phase, atoms numbered as in the SMILES, hydrogens last, from a machine-learned potential, ±0.004 eV)

O=C(CC(F)(F)F)[C@H](O)c1ccc(Cl)cc1

conformer: shape | ΔE (eV)
1: O1-C2-C3-C4 -106°; C2-C3-C4-F5 -67°; O1-C2-C8-O9 2°; C2-C8-O9-H20 2°; C2-C8-C10-C11 -100°; hydrogen bond O9-H···O1 1.98 Å | 0.000
2: O1-C2-C3-C4 -15°; C2-C3-C4-F5 -57°; O1-C2-C8-O9 -4°; C2-C8-O9-H20 8°; C2-C8-C10-C11 -101°; hydrogen bond O9-H···O1 1.99 Å | 0.024
3: O1-C2-C3-C4 46°; C2-C3-C4-F5 -68°; O1-C2-C8-O9 6°; C2-C8-O9-H20 -1°; C2-C8-C10-C11 68°; hydrogen bond O9-H···O1 2.00 Å | 0.048

O=C(CC(F)F)[C@H](O)[C@H]1CO1

1: O1-C2-C3-C4 27°; C2-C3-C4-F5 -173°; O1-C2-C7-O8 6°; C2-C7-O8-H16 -4°; C2-C7-C9-C10 -149°; hydrogen bond O8-H···O1 2.00 Å | 0.000
2: O1-C2-C3-C4 -30°; C2-C3-C4-F5 174°; O1-C2-C7-O8 0°; C2-C7-O8-H16 3°; C2-C7-C9-C10 -144°; hydrogen bond O8-H···O1 2.00 Å | 0.001
3: O1-C2-C3-C4 -66°; C2-C3-C4-F5 -64°; O1-C2-C7-O8 2°; C2-C7-O8-H16 0°; C2-C7-C9-C10 -146°; hydrogen bond O8-H···O1 2.01 Å | 0.006
4: O1-C2-C3-C4 -131°; C2-C3-C4-F5 171°; O1-C2-C7-O8 1°; C2-C7-O8-H16 1°; C2-C7-C9-C10 -145°; hydrogen bond O8-H···O1 1.98 Å | 0.012
5: O1-C2-C3-C4 -97°; C2-C3-C4-F5 55°; O1-C2-C7-O8 7°; C2-C7-O8-H16 -4°; C2-C7-C9-C10 -144°; hydrogen bond O8-H···O1 1.99 Å | 0.056

O=C(CC(F)F)[C@H](O)[C@@H]1CO1

1: O1-C2-C3-C4 22°; C2-C3-C4-F5 70°; O1-C2-C7-O8 11°; C2-C7-O8-H16 -12°; C2-C7-C9-C10 14°; hydrogen bond O8-H···O1 2.01 Å | 0.000
2: O1-C2-C3-C4 11°; C2-C3-C4-F5 -170°; O1-C2-C7-O8 177°; C2-C7-O8-H16 -91°; C2-C7-C9-C10 162°; hydrogen bond O8-H···O11 2.08 Å | 0.016
3: O1-C2-C3-C4 -60°; C2-C3-C4-F5 -65°; O1-C2-C7-O8 14°; C2-C7-O8-H16 -15°; C2-C7-C9-C10 46°; hydrogen bond O8-H···O1 2.05 Å | 0.034
4: O1-C2-C3-C4 -81°; C2-C3-C4-F5 -180°; O1-C2-C7-O8 172°; C2-C7-O8-H16 -82°; C2-C7-C9-C10 162°; hydrogen bond O8-H···O11 2.18 Å | 0.044
5: O1-C2-C3-C4 -141°; C2-C3-C4-F5 -67°; O1-C2-C7-O8 16°; C2-C7-O8-H16 -18°; C2-C7-C9-C10 50°; hydrogen bond O8-H···O1 2.03 Å | 0.085

O=C(CC(F)F)[C@H](O)Oc1ccccc1

1: O1-C2-C3-C4 -26°; C2-C3-C4-F5 -70°; O1-C2-C7-O8 2°; C2-C7-O8-H20 -14°; C2-C7-O9-C10 -163°; hydrogen bond O8-H···O1 2.05 Å | 0.000
2: O1-C2-C3-C4 -150°; C2-C3-C4-F5 58°; O1-C2-C7-O8 1°; C2-C7-O8-H20 -14°; C2-C7-O9-C10 -163°; hydrogen bond O8-H···O1 2.04 Å | 0.019
3: O1-C2-C3-C4 153°; C2-C3-C4-F5 68°; O1-C2-C7-O8 13°; C2-C7-O8-H20 -24°; C2-C7-O9-C10 -161°; hydrogen bond O8-H···O1 2.07 Å | 0.048
4: O1-C2-C3-C4 -114°; C2-C3-C4-F5 50°; O1-C2-C7-O8 6°; C2-C7-O8-H20 -18°; C2-C7-O9-C10 -165°; hydrogen bond O8-H···O1 2.04 Å | 0.057
5: O1-C2-C3-C4 -105°; C2-C3-C4-F5 -65°; O1-C2-C7-O8 8°; C2-C7-O8-H20 -19°; C2-C7-O9-C10 -164°; hydrogen bond O8-H···O1 2.05 Å | 0.061

O=C(CC(F)F)[C@H](O)[SiH3]

1: O1-C2-C3-C4 51°; C2-C3-C4-F5 -177°; O1-C2-C7-O8 9°; C2-C7-O8-H14 -5°; hydrogen bond O8-H···O1 2.02 Å | 0.000
2: O1-C2-C3-C4 -54°; C2-C3-C4-F5 -68°; O1-C2-C7-O8 5°; C2-C7-O8-H14 -2°; hydrogen bond O8-H···O1 2.02 Å | 0.011
3: O1-C2-C3-C4 65°; C2-C3-C4-F5 53°; O1-C2-C7-O8 5°; C2-C7-O8-H14 -3°; hydrogen bond O8-H···O1 2.00 Å | 0.119
4: O1-C2-C3-C4 79°; C2-C3-C4-F5 177°; O1-C2-C7-O8 -165°; C2-C7-O8-H14 62° | 0.135
5: O1-C2-C3-C4 91°; C2-C3-C4-F5 58°; O1-C2-C7-O8 -174°; C2-C7-O8-H14 66° | 0.191

O=C(CC(F)F)[C@H](O)c1cccs1

1: O1-C2-C3-C4 -26°; C2-C3-C4-F5 174°; O1-C2-C7-O8 -4°; C2-C7-O8-H18 8°; C2-C7-C9-C10 -100°; hydrogen bond O8-H···O1 1.99 Å | 0.000
2: O1-C2-C3-C4 31°; C2-C3-C4-F5 -174°; O1-C2-C7-O8 3°; C2-C7-O8-H18 -1°; C2-C7-C9-C10 -109°; hydrogen bond O8-H···O1 1.98 Å | 0.031
3: O1-C2-C3-C4 -35°; C2-C3-C4-F5 176°; O1-C2-C7-O8 -1°; C2-C7-O8-H18 5°; C2-C7-C9-C10 75°; hydrogen bond O8-H···O1 1.99 Å | 0.034
4: O1-C2-C3-C4 -109°; C2-C3-C4-F5 -67°; O1-C2-C7-O8 -1°; C2-C7-O8-H18 5°; C2-C7-C9-C10 -103°; hydrogen bond O8-H···O1 1.98 Å | 0.056
5: O1-C2-C3-C4 -135°; C2-C3-C4-F5 173°; O1-C2-C7-O8 -1°; C2-C7-O8-H18 4°; C2-C7-C9-C10 -116°; hydrogen bond O8-H···O1 1.97 Å | 0.066